Relaxed molecules, computed positions (Å). Atoms in the order of the SMILES, hydrogens last

CS(=O)(=O)C[SiH2]CO

{"atoms": ["C", "S", "O", "O", "C", "Si", "C", "O", "H", "H", "H", "H", "H", "H", "H", "H", "H", "H"],
 "positions": [[1.81, 2.0, -0.8], [0.35, 1.15, -0.26], [-0.45, 0.91, -1.44], [-0.21, 1.89, 0.83], [0.91, -0.39, 0.35], [-0.48, -1.34, 1.23], [-2.05, -1.28, 0.2], [-1.76, -1.63, -1.15], [1.47, 2.95, -1.2], [2.46, 2.15, 0.05], [2.29, 1.41, -1.58], [1.29, -0.97, -0.5], [1.72, -0.2, 1.05], [0.02, -2.72, 1.35], [-0.66, -0.77, 2.58], [-2.77, -2.01, 0.58], [-2.54, -0.3, 0.27], [-1.39, -0.84, -1.56]]}

Angles: C1–S2–O3 107°, C1–S2–O4 108°, C1–S2–C5 105°, O3–S2–O4 119°, O3–S2–C5 108°, O4–S2–C5 108°, S2–C5–Si6 112°, C5–Si6–C7 110°, Si6–C7–O8 110°

COC(Br)(CC(=O)O)OC

{"atoms": ["C", "O", "C", "Br", "C", "C", "O", "O", "O", "C", "H", "H", "H", "H", "H", "H", "H", "H", "H"],
 "positions": [[-1.22, 1.72, -1.44], [-1.2, 0.87, -0.29], [0.02, 0.57, 0.2], [0.78, 2.25, 1.16], [-0.16, -0.45, 1.33], [-0.68, -1.75, 0.78], [-0.03, -2.55, 0.16], [-1.98, -1.94, 1.07], [0.87, 0.24, -0.8], [2.16, -0.25, -0.44], [-0.65, 2.63, -1.23], [-2.26, 1.96, -1.6], [-0.8, 1.21, -2.3], [-0.85, -0.02, 2.05], [0.8, -0.63, 1.81], [-2.23, -2.78, 0.68], [2.09, -1.24, -0.02], [2.64, 0.44, 0.25], [2.72, -0.28, -1.37]]}

Angles: C1–O2–C3 116°, O2–C3–Br4 109°, O2–C3–C5 108°, O2–C3–O9 111°, Br4–C3–C5 104°, Br4–C3–O9 108°, C5–C3–O9 117°, C3–C5–C6 110°, C5–C6–O7 125°, C5–C6–O8 112°, O7–C6–O8 123°, C3–O9–C10 118°